Reaction thermochemistry (calculated, gas phase, 298.15 K, from a machine-learned potential, ±0.04 eV)

reaction,type,ΔH (eV),ΔG (eV)
COC(=O)COC(=O)C(O)C(C)(C)C + C → CC(O)C(C)(C)C + COC(=O)COC=O,exchange of groups with methane,0.471,0.331
COC(=O)COC(=O)C(O)C(C)(C)C + ClCl → COC(=O)COC(=O)C(O)C(C)(C)CCl + Cl,chlorination of a saturated carbon,-1.220,-1.192
NC(=O)c1cccc(C(=O)CC(=O)O)c1 + O → NC(=O)c1cccc(C(O)(O)CC(=O)O)c1,hydration of the carbonyl group,-0.317,0.198
NC(=O)c1cccc(C(=O)CC(=O)O)c1 + CN → CN=C(CC(=O)O)c1cccc(C(N)=O)c1 + O,imine formation with methylamine,-0.094,-0.027
CC(=O)OCOC(=O)c1cccc(F)c1 + ClCl → O=C(CCl)OCOC(=O)c1cccc(F)c1 + Cl,chlorination of a saturated carbon,-0.931,-0.889
CC(=O)OCOC(=O)c1cccc(F)c1 + ClCl → CC(=O)OCOC(=O)c1ccc(Cl)c(F)c1 + Cl,chlorination of the aromatic ring,-1.152,-1.128
CC(=O)SCc1ccncc1 + ClCl → CC(=O)SCc1ccncc1Cl + Cl,chlorination of the aromatic ring,-1.275,-1.247
CC(=O)SCc1ccncc1 + C → CC + O=CSCc1ccncc1,exchange of groups with methane,0.448,0.437